## Tautomers, calculated (isolated molecules, 298.15 K, ±0.016 eV)

{"tautomer_a": "NCC(=O)CCC=O", "tautomer_b": "NCC(=O)CC=CO", "delta_h_a_to_b_ev": 0.314, "delta_g_a_to_b_ev": 0.344, "b_at_equilibrium": "<1"}
{"tautomer_a": "NCC(=O)CCC=O", "tautomer_b": "N=CC(O)CC=CO", "delta_h_a_to_b_ev": 0.611, "delta_g_a_to_b_ev": 0.680, "b_at_equilibrium": "<1"}
{"tautomer_a": "NCC(=O)CCC=O", "tautomer_b": "NC=C(O)CCC=O", "delta_h_a_to_b_ev": 0.318, "delta_g_a_to_b_ev": 0.362, "b_at_equilibrium": "<1"}
{"tautomer_a": "NCC(=O)CCC=O", "tautomer_b": "NCC(O)=CCC=O", "delta_h_a_to_b_ev": 0.435, "delta_g_a_to_b_ev": 0.447, "b_at_equilibrium": "<1"}